Calculated geometry (isolated molecules, Å, at the energy minimum)

24
C9H13NO
H 2.290 0.348 -1.081
H -3.306 -1.801 2.618
H 2.579 0.191 0.658
H -4.189 -2.563 0.149
C -2.813 -1.844 1.666
C -3.210 -2.215 0.427
H 2.749 2.536 -2.003
C 0.340 -1.180 0.111
H 2.715 4.021 -0.902
H 0.202 0.712 1.098
H 2.041 2.635 0.972
C 2.211 2.182 -0.000
C -1.060 -1.595 0.371
O -1.507 -1.460 1.655
C 0.514 0.339 0.112
H -1.256 0.702 -0.844
C 1.981 0.707 -0.098
C -2.065 -2.051 -0.420
H -1.992 -2.244 -1.476
N -0.273 0.899 -0.979
H 0.994 -1.619 0.867
H -0.162 1.905 -1.011
H 0.640 -1.561 -0.866
C 2.575 2.956 -1.022
SMILES: C=CC[C@@H](N)Cc1ccco1

25
C10H13NO
H -1.323 -3.067 -0.190
H -2.196 -3.573 1.995
C 1.838 1.580 0.097
H -1.978 0.478 -0.074
C 0.348 2.740 -1.931
H 0.432 -2.873 -0.292
H -0.700 -1.049 -1.423
C 2.166 2.840 -0.374
C -1.312 -3.123 2.426
H -0.832 0.956 -1.916
N -1.872 -0.494 0.177
H -1.899 -0.572 1.185
C -0.382 -2.558 1.655
H -0.241 3.184 -2.722
C -0.477 -2.479 0.163
C 1.422 3.431 -1.394
C 0.005 1.469 -1.468
H 2.405 1.111 0.888
H -1.209 -3.155 3.501
C 0.757 0.885 -0.449
C -0.660 -1.051 -0.333
O 0.533 -0.353 0.070
H 1.677 4.415 -1.759
H 0.492 -2.109 2.110
H 3.006 3.366 0.058
SMILES: C=CC[C@@H](N)Oc1ccccc1

19
C5H11NOS
H 0.930 1.953 -1.628
H -1.827 -0.514 -0.984
H -0.699 1.564 -0.061
S 1.175 -0.398 -1.239
H -3.556 -1.377 0.483
N 0.674 -1.216 1.280
C -2.779 -0.729 0.863
O 2.387 -1.245 -1.068
H 1.536 -1.719 1.103
H -0.913 0.949 1.573
C -0.724 0.653 0.541
C 1.759 1.248 -1.654
C 0.647 -0.015 0.501
C -1.828 -0.244 0.066
H -2.805 -0.483 1.917
H -0.104 -1.819 1.040
H 2.536 1.526 -0.944
H 1.419 0.665 0.870
H 2.171 1.201 -2.658
SMILES: C=CC[C@@H](N)[S@@](C)=O